**Isomers (computed, isolated molecules, 298.15 K)**

C7H12O3 (±0.2 kcal/mol):

| isomer | ΔH relative to the lowest isomer listed (kcal/mol) |
| --- | --- |
| CC(=O)/C=C\[C@H](O)CCO | 0.0 |
| CC(=O)/C=C/[C@H](O)CCO | 0.2 |

C7H11NO3 (±0.2 kcal/mol):

| isomer | ΔH relative to the lowest isomer listed (kcal/mol) |
| --- | --- |
| CC(=O)CCC(=O)/N=C/CO | 0.0 |
| CC(=O)CCC(=O)/N=C\CO | 2.1 |

C10H12N2O4S (±0.7 kcal/mol):

| isomer | ΔH relative to the lowest isomer listed (kcal/mol) |
| --- | --- |
| CC(=O)Nc1ccccc1C(=O)CS(N)(=O)=O | 0.0 |
| CC(=O)NCNS(=O)(=O)c1cccc(C=O)c1 | 9.8 |
| CC(=O)Nc1cccc(S(=O)(=O)NCC=O)c1 | 15.4 |